Geometry and vibrations, calculated (isolated molecules, Å, at the energy minimum)

CC[C@H]1C[C@H](C)C[C@@H]2[C@H]1[C@H](C)CC[C@@H]2C(F)(F)F, C15H25F3:

43
CC[C@H]1C[C@H](C)C[C@@H]2[C@H]1[C@H](C)CC[C@@H]2C(F)(F)F
C 1.15 -1.78 -1.65
H 0.45 1.54 -2.34
H -2.17 2.46 2.53
C -2.09 1.43 2.20
C -1.87 1.36 0.69
H 1.93 -2.26 -1.06
C 1.13 -0.28 -1.35
C -0.56 -0.80 0.59
F -2.75 -2.90 -0.19
C 0.73 -0.07 0.13
F -1.39 -4.42 0.50
H 0.36 -2.72 0.72
H 1.97 2.30 -0.84
H 4.06 2.30 0.54
H -1.97 -0.09 -0.90
C 0.69 1.38 0.64
C 3.22 1.64 0.78
H -0.64 2.28 -0.81
C -0.61 2.11 0.26
H 1.40 -1.94 -2.70
H 0.74 0.18 -3.41
H -0.14 -3.51 -1.58
H -0.60 3.10 0.73
H -0.53 -0.80 1.68
H 3.18 1.54 1.87
H -1.27 0.97 2.76
F -2.03 -2.86 1.85
C -0.18 -2.45 -1.33
H -0.99 -2.01 -1.92
H 1.54 -0.56 0.69
H -2.72 1.86 0.23
C 0.35 0.47 -2.43
H 1.78 3.22 0.63
C 1.92 2.20 0.24
H 0.71 1.31 1.73
H -2.71 -0.61 0.59
H -0.72 0.23 -2.44
H 3.45 0.66 0.37
H -3.01 0.91 2.48
C -1.67 -3.11 0.58
C -1.84 -0.08 0.18
C -0.47 -2.28 0.16
H 2.16 0.07 -1.43

Vibrational wavenumbers, cm⁻¹: 58, 73, 102, 110, 121, 142, 152, 190, 195, 214, 217, 240, 250, 264, 268, 304, 307, 352, 367, 387, 415, 422, 440, 456, 500, 528, 573, 576, 603, 660, 680, 730, 750, 785, 811, 825, 849, 867, 911, 915, 936, 952, 955, 994, 998, 1005, 1022, 1036, 1049, 1066, 1068, 1088, 1098, 1118, 1128, 1138, 1149, 1176, 1179, 1191, 1207, 1214, 1245, 1258, 1270, 1284, 1300, 1305, 1318, 1330, 1334, 1344, 1353, 1368, 1372, 1378, 1383, 1387, 1389, 1400, 1402, 1413, 1416, 1419, 1424, 1428, 1432, 1485, 1490, 1494, 1499, 1504, 1507, 1509, 1511, 1514, 1518, 1524, 2976, 2990, 3014, 3022, 3024, 3027, 3028, 3032, 3033, 3034, 3038, 3044, 3052, 3060, 3064, 3073, 3090, 3098, 3100, 3106, 3107, 3113, 3114, 3118, 3144
Zero-point energy: 10.439 eV
Entropy at 298.15 K (vibrations below 60 cm^-1 counted as 60): 550.2 J/(mol K)
Rotational constants (GHz): 0.609, 0.308, 0.254

OC[C@H](Cl)[C@H]1N[C@H](/C=N\O)[C@H]2C[C@H](Br)C[C@@H]21, C10H16BrClN2O2:

32
OC[C@H](Cl)[C@H]1N[C@H](/C=N\O)[C@H]2C[C@H](Br)C[C@@H]21
H 1.15 -1.08 2.40
C 0.69 -2.60 0.58
O -0.86 3.45 1.44
H 0.78 2.27 -1.00
H -0.65 -1.01 -2.56
H 1.11 -0.95 -2.68
H -1.09 4.35 1.68
C -0.23 -1.43 0.24
H -1.16 -1.85 -0.15
H -1.66 0.48 -0.73
H 0.30 1.36 1.41
H 1.02 1.38 -3.17
H 2.66 -3.12 1.24
C -0.15 1.85 -1.37
H 1.29 -0.08 -0.40
N -1.96 2.72 1.92
C 2.05 -2.22 1.15
H 2.57 -1.55 0.45
C 0.28 -0.38 -0.72
Cl 0.95 -3.55 -0.92
O 1.94 -1.65 2.43
N -0.48 -0.61 1.47
C -1.79 1.47 1.74
C 0.24 -0.47 -2.24
C -0.60 0.83 1.09
C 0.13 1.03 -2.65
H -2.62 0.86 2.07
H -0.84 2.67 -1.55
H -1.30 -0.93 1.96
C -0.65 0.78 -0.43
H 0.20 -3.27 1.28
Br -1.30 1.28 -3.97

Vibrational wavenumbers, cm⁻¹: 18, 28, 37, 53, 75, 111, 138, 173, 204, 214, 236, 250, 282, 295, 339, 385, 404, 434, 472, 485, 531, 535, 580, 583, 639, 665, 681, 735, 803, 845, 860, 874, 909, 916, 931, 944, 972, 1006, 1020, 1044, 1054, 1084, 1094, 1112, 1121, 1144, 1149, 1180, 1188, 1207, 1212, 1231, 1248, 1260, 1270, 1296, 1306, 1317, 1322, 1331, 1343, 1354, 1360, 1368, 1395, 1397, 1410, 1440, 1459, 1491, 1493, 1497, 1529, 1708, 2996, 3004, 3013, 3025, 3047, 3052, 3074, 3089, 3105, 3126, 3139, 3142, 3160, 3539, 3605, 3840
Zero-point energy: 7.193 eV
Entropy at 298.15 K (vibrations below 60 cm^-1 counted as 60): 543.5 J/(mol K)
Rotational constants (GHz): 0.386, 0.250, 0.164

OC[C@H](Cl)[C@@H]1N[C@H](/C=N/O)[C@@H]2C[C@@H](Br)C[C@H]21, C10H16BrClN2O2:

32
OC[C@H](Cl)[C@@H]1N[C@H](/C=N/O)[C@@H]2C[C@@H](Br)C[C@H]21
H -1.69 0.26 5.20
H 2.07 0.95 -1.76
H 2.27 1.89 1.92
H 0.86 -1.32 -1.33
C 1.27 1.53 -1.29
O -2.68 -2.55 -2.94
Br 3.79 2.61 -0.35
H 2.05 -0.13 0.50
H -1.58 0.62 1.93
H -0.71 -2.96 -2.47
H -0.58 1.13 -0.28
C 1.85 2.44 -0.18
H 0.59 2.31 1.58
H 0.78 2.10 -2.07
O -1.81 0.50 4.28
C 0.26 -0.61 1.53
Cl -0.76 -0.23 -3.42
C 1.47 1.80 1.19
C 0.35 0.60 -0.52
H 1.50 3.46 -0.26
H -2.04 -0.42 -1.46
C -1.58 -2.42 -2.08
C -0.80 0.02 2.39
H 0.85 -1.26 2.17
C -1.19 -0.97 -1.84
N -0.38 -1.38 0.43
H -2.45 -2.13 -3.78
H -1.87 -2.85 -1.13
C -0.01 -0.83 -0.89
H -0.19 -2.37 0.51
C 1.12 0.38 0.77
N -0.76 -0.17 3.64

Vibrational wavenumbers, cm⁻¹: 25, 34, 44, 56, 75, 100, 138, 151, 199, 212, 224, 251, 287, 300, 316, 343, 381, 393, 406, 410, 491, 508, 532, 548, 594, 602, 662, 684, 721, 808, 866, 915, 933, 940, 962, 968, 980, 990, 1004, 1044, 1067, 1087, 1094, 1116, 1122, 1140, 1151, 1171, 1184, 1203, 1209, 1226, 1247, 1265, 1268, 1276, 1292, 1302, 1306, 1323, 1332, 1345, 1372, 1377, 1397, 1401, 1424, 1429, 1442, 1461, 1494, 1499, 1508, 1702, 2985, 2997, 3006, 3014, 3046, 3073, 3082, 3103, 3113, 3118, 3126, 3133, 3141, 3579, 3809, 3842
Zero-point energy: 7.160 eV
Entropy at 298.15 K (vibrations below 60 cm^-1 counted as 60): 553.9 J/(mol K)
Rotational constants (GHz): 0.355, 0.221, 0.145

O=C(Oc1cnns1)[C@H]1C[C@H](OC(F)(F)F)C[C@H]1OC(F)(F)F, C10H8F6N2O4S:

31
O=C(Oc1cnns1)[C@H]1C[C@H](OC(F)(F)F)C[C@H]1OC(F)(F)F
C -4.21 1.12 1.23
C 2.23 2.06 -0.64
F -4.61 0.19 0.35
F 3.51 1.91 -0.35
F -4.35 0.58 2.44
H -0.04 0.45 1.96
C -0.62 1.12 1.33
H -0.75 2.07 1.85
H -2.38 0.54 -1.14
H 3.92 -2.09 -2.28
H -2.24 -0.28 1.69
F 2.03 1.66 -1.90
C 2.42 -2.37 -0.72
C -1.96 0.49 0.97
C -1.80 -0.08 -0.46
S 2.30 -3.47 0.57
O 0.17 -1.83 0.64
C 3.57 -2.62 -1.41
N 4.29 -3.66 -0.90
F -5.02 2.16 1.13
C 0.11 1.28 0.00
H -0.21 2.18 -0.52
N 3.75 -4.20 0.14
O 1.56 -1.37 -1.08
C -0.31 0.04 -0.81
H -2.17 -1.10 -0.54
H -0.13 0.17 -1.87
F 1.93 3.36 -0.59
O 1.52 1.34 0.25
C 0.46 -1.15 -0.32
O -2.96 1.53 1.00

Vibrational wavenumbers, cm⁻¹: 1, 24, 30, 30, 38, 48, 72, 82, 104, 126, 154, 160, 174, 213, 248, 267, 306, 328, 356, 384, 416, 439, 447, 490, 495, 531, 536, 580, 596, 630, 634, 646, 649, 670, 687, 698, 711, 741, 770, 790, 846, 854, 880, 888, 898, 913, 925, 978, 986, 1048, 1082, 1106, 1116, 1124, 1146, 1179, 1187, 1194, 1200, 1228, 1235, 1258, 1268, 1276, 1300, 1315, 1320, 1325, 1331, 1341, 1348, 1357, 1409, 1417, 1434, 1483, 1491, 1533, 1798, 3083, 3088, 3090, 3122, 3130, 3148, 3153, 3255
Zero-point energy: 5.417 eV
Entropy at 298.15 K (vibrations below 60 cm^-1 counted as 60): 626.3 J/(mol K)
Rotational constants (GHz): 0.345, 0.130, 0.102